**Computed bond dissociation enthalpy by substituent (gas phase, 298.15 K, ±2 kJ/mol)**

substituent,molecule,product,bond dissociation enthalpy (kJ/mol)
2-thienyl,CC(=O)NCC(CO)c1cccs1,[CH2]NC(C)=O + OC[CH]c1cccs1,313
amino,CC(=O)NCC(N)CO,[CH2]NC(C)=O + N[CH]CO,336
H,CC(=O)NCCCO,[CH2]NC(C)=O + [CH2]CO,355
isopropyl,CC(=O)NCC(CO)C(C)C,[CH2]NC(C)=O + CC(C)[CH]CO,359
methyl,CC(=O)NCC(C)CO,[CH2]NC(C)=O + C[CH]CO,365
nitro,CC(=O)NCC(CO)[N+](=O)[O-],[CH2]NC(C)=O + O=[N+]([O-])[CH]CO,366
difluoromethyl,CC(=O)NCC(CO)C(F)F,[CH2]NC(C)=O + OC[CH]C(F)F,372